## Isomers of C12H15NS, calculated (isolated molecules, 298.15 K, from a machine-learned potential, ±1 kJ/mol)

isomer: enthalpy above the lowest of these (kJ/mol)
- C=CC/C=C\N[C@H](C=C)c1cccs1: 0
- C=CC/C=C/N[C@H](C=C)c1cccs1: 5